Distorted molecules: calculated positions (Å) and forces (kcal/mol/Å, ±0.2); atoms in the order of the SMILES, hydrogens last

C#CC/C(=C\CC(C)=O)C1CC1

Energy above the relaxed shape: 27.2 kcal/mol

26
positions, forces
C -1.909 2.696 0.267 -0.4 0.3 0.4
C -1.204 1.979 -0.397 0.0 -0.2 -0.2
C -0.348 1.083 -1.178 -0.3 -1.0 -0.3
C -0.258 -0.289 -0.547 6.1 2.4 15.7
C 0.842 -0.768 0.045 0.6 1.2 0.3
C 2.162 -0.077 0.227 1.0 -0.6 -1.0
C 2.320 0.295 1.696 -0.3 0.4 -0.4
C 1.666 1.578 2.133 -0.3 0.0 0.6
O 2.919 -0.426 2.461 0.2 -0.2 0.2
C -1.519 -1.071 -0.638 31.5 34.9 42.0
C -1.606 -1.859 -1.816 -207.8 0.7 -79.1
C -1.538 -2.567 -0.592 33.7 -33.9 46.6
H -2.531 3.335 0.844 0.2 -0.1 -0.1
H -0.771 0.983 -2.179 -0.2 0.3 -0.5
H 0.634 1.540 -1.289 -0.3 -0.5 0.0
H 0.784 -1.753 0.494 -0.3 0.6 0.4
H 2.976 -0.755 -0.027 0.2 0.3 0.1
H 2.239 0.819 -0.386 0.1 0.0 0.0
H 0.631 1.614 1.792 0.2 0.0 0.0
H 2.185 2.420 1.671 0.1 -0.1 -0.1
H 1.713 1.671 3.213 0.0 -0.1 -0.4
H -2.378 -0.570 -0.208 -2.2 -0.4 -9.3
H -1.027 -1.894 -2.638 59.6 -2.0 -44.7
H -2.816 -1.854 -2.279 78.1 -0.4 24.4
H -2.369 -3.041 -0.092 -2.4 -0.6 -9.4
H -0.598 -3.086 -0.502 2.7 -1.0 15.0

O=C(O)CCC(O)O

Energy above the relaxed shape: 3.3 kcal/mol

16
positions, forces
O 2.009 -0.450 -0.156 -0.3 -4.5 2.2
C 1.600 0.590 0.294 27.9 4.7 -3.1
O 2.398 1.388 1.056 -53.4 18.2 -8.7
C 0.275 1.194 0.006 -15.9 12.2 6.9
C -0.640 0.273 -0.819 15.0 22.1 10.0
C -1.302 -0.753 0.022 -10.7 -27.5 27.3
O -1.999 -1.615 -0.839 -15.0 -21.5 12.1
O -0.425 -1.482 0.851 8.8 1.5 -9.3
H 3.211 0.952 1.183 36.8 -23.2 3.3
H 0.449 2.151 -0.516 0.4 -9.3 4.1
H -0.164 1.472 0.986 1.0 -3.6 -12.1
H -1.415 0.866 -1.272 -5.8 5.3 -6.9
H -0.059 -0.197 -1.598 2.1 -4.9 -5.8
H -1.977 -0.323 0.769 -3.2 6.6 -7.4
H -2.394 -2.337 -0.286 14.6 25.5 -17.2
H 0.368 -1.666 0.328 -2.2 -1.6 4.6

C=CO[C@H](/C=C\SC)c1cccs1

Energy above the relaxed shape: 91.6 kcal/mol

25
positions, forces
C -1.289 -2.600 0.741 -132.7 3.8 140.5
C -0.575 -2.862 -0.257 80.0 -45.7 -121.6
O 0.305 -2.039 -0.943 -4.3 -9.4 11.0
C 0.427 -0.777 -0.420 -74.4 77.0 74.3
C -0.910 0.123 -0.732 74.3 -130.0 -148.5
C -1.573 0.906 -0.010 -109.3 120.1 39.6
S -1.143 1.463 1.570 57.2 -10.6 3.8
C -2.696 1.756 2.225 -26.9 62.3 67.6
C 1.545 -0.016 -0.993 70.6 38.4 134.3
C 2.583 0.764 -0.188 -158.0 -86.3 94.4
C 3.614 1.209 -0.865 50.9 55.6 -24.3
C 3.502 1.015 -2.170 -69.2 -86.6 -49.0
S 2.135 -0.184 -2.446 52.9 34.9 -96.6
H -2.055 -3.370 1.179 43.9 21.1 -29.0
H -1.512 -1.686 1.332 22.7 -6.9 -23.9
H -0.503 -3.839 -0.796 -10.3 19.8 20.8
H 0.341 -0.706 0.793 25.3 -14.2 -59.1
H -1.225 -0.120 -1.873 11.9 19.2 62.3
H -2.498 1.570 -0.418 47.7 -43.6 15.0
H -2.562 2.231 3.366 -8.9 -27.1 -73.6
H -3.288 0.892 2.295 -15.5 -29.5 8.2
H -3.251 2.449 1.573 3.8 2.9 11.4
H 2.401 0.769 0.949 11.5 7.8 -45.4
H 4.375 1.866 -0.554 17.8 10.1 21.7
H 4.030 1.118 -3.040 39.0 16.8 -34.2

CC(C)[C@H]1NC(=O)[C@H]1c1ccc(Cl)cc1

Energy above the relaxed shape: 48.4 kcal/mol

29
positions, forces
C -2.854 1.063 -1.062 34.5 -41.3 65.3
C -1.546 0.518 -0.319 -82.6 25.3 50.5
C -1.737 0.752 1.234 64.0 -16.5 -14.9
C -1.361 -0.898 -0.582 32.2 -43.3 -11.4
N -1.192 -1.274 -1.978 142.3 -20.0 97.0
C 0.192 -1.878 -1.743 -111.0 19.3 -81.2
O 0.822 -2.410 -2.607 24.0 -1.4 23.7
C 0.107 -1.543 -0.303 -17.4 7.1 12.6
C 1.206 -0.710 0.185 33.0 71.1 -11.4
C 1.673 -0.738 1.509 -28.5 -51.9 16.5
C 2.674 0.039 2.021 2.3 21.0 20.2
C 3.185 1.020 1.147 43.4 -31.7 138.4
Cl 4.436 2.010 1.743 16.7 15.6 8.4
C 2.855 1.076 -0.080 -57.4 28.0 -173.1
C 1.780 0.328 -0.633 30.4 -52.2 125.3
H -2.698 0.891 -2.070 -2.2 4.8 -48.8
H -2.958 2.065 -0.746 -6.2 28.0 -5.9
H -3.715 0.494 -0.697 1.7 1.1 -3.6
H -0.712 1.050 -0.634 33.9 25.9 -15.8
H -1.911 1.766 1.483 1.9 28.8 -2.3
H -0.768 0.447 1.784 -36.6 7.6 -16.2
H -2.571 0.255 1.656 -17.3 -24.0 3.7
H -2.086 -1.524 -0.086 -11.9 -1.6 8.3
H -1.766 -1.307 -2.708 -66.1 -4.8 -78.4
H -0.030 -2.442 0.275 3.7 -8.5 7.5
H 1.186 -1.513 2.139 12.6 14.3 -4.8
H 3.011 0.000 3.096 -10.9 -1.7 -33.8
H 3.333 1.788 -0.783 -5.4 -9.6 16.5
H 1.548 0.411 -1.592 -23.1 10.6 -92.3